Calculated tautomeric equilibria (isolated molecules, 298.15 K, ±2 kJ/mol)

tautomer A: tautomer B, ΔH (A to B) (kJ/mol), ΔG (A to B) (kJ/mol)
- CC(=O)N=c1cc[nH]c(S(C)(=O)=O)c1: CC(=O)Nc1ccnc(S(C)(=O)=O)c1, -75.5, -76.4
- C=C(O)Nc1ccnc(S(C)(=O)=O)c1: CC(=O)Nc1ccnc(S(C)(=O)=O)c1, -99.0, -101.8
- C=C(O)N=c1cc[nH]c(S(C)(=O)=O)c1: CC(=O)Nc1ccnc(S(C)(=O)=O)c1, -150.6, -154.1
- CC(O)=Nc1ccnc(S(C)(=O)=O)c1: CC(=O)Nc1ccnc(S(C)(=O)=O)c1, -42.0, -44.0
- CC(=O)Nc1cc[nH]c(=S)c1: CC(=O)Nc1ccnc(S)c1, -2.1, -4.0
- CC(=O)N=C1C=CN=C(S)C1: CC(=O)Nc1ccnc(S)c1, -120.2, -119.8
- CC(=O)N=c1cc[nH]c(S)c1: CC(=O)Nc1ccnc(S)c1, -82.2, -80.3
- CC(=O)NC1=CC=NC(=S)C1: CC(=O)Nc1ccnc(S)c1, -106.4, -106.3
- CC(O)=Nc1ccnc([N+](=O)[O-])c1: CC(=O)Nc1ccnc([N+](=O)[O-])c1, -41.9, -43.8
- CC(=O)N=c1cc[nH]c([N+](=O)[O-])c1: CC(=O)Nc1ccnc([N+](=O)[O-])c1, -75.5, -76.5
- C=C(O)Nc1ccnc([N+](=O)[O-])c1: CC(=O)Nc1ccnc([N+](=O)[O-])c1, -98.1, -100.4
- C=C(O)N=c1cc[nH]c([N+](=O)[O-])c1: CC(=O)Nc1ccnc([N+](=O)[O-])c1, -147.9, -151.2
- CC(=O)N=c1cc[nH]cc1: CC(=O)Nc1ccncc1, -69.0, -69.8
- CC(O)=Nc1ccncc1: CC(=O)Nc1ccncc1, -45.7, -47.8
- C=C(O)N=c1cc[nH]cc1: CC(=O)Nc1ccncc1, -142.8, -146.2
- C=C(O)Nc1ccncc1: CC(=O)Nc1ccncc1, -98.6, -101.3